Effects of one substituent (calculated, gas phase)

Length of the C-C bond:

substituent,molecule,length of the C-C bond (Å)
acetyl,CC(=O)C#CCC(C)(C)C,1.459
4-chlorophenyl,CC(C)(C)CC#Cc1ccc(Cl)cc1,1.461
chloromethyl,CC(C)(C)CC#CCCl,1.461
H,C#CCC(C)(C)C,1.461
hydroxymethyl,CC(C)(C)CC#CCO,1.462
benzyl,CC(C)(C)CC#CCc1ccccc1,1.462
2-oxopropyl,CC(=O)CC#CCC(C)(C)C,1.463
allyl,C=CCC#CCC(C)(C)C,1.463

Length of the C=O bond:

substituent,molecule,length of the C=O bond (Å)
fluoro,O=C(F)CCc1ccccc1,1.182
mercapto,O=C(S)CCc1ccccc1,1.203
methoxy,COC(=O)CCc1ccccc1,1.205
H,O=CCCc1ccccc1,1.207
propargyl,C#CCC(=O)CCc1ccccc1,1.209
chloromethyl,O=C(CCl)CCc1ccccc1,1.210
acetyl,CC(=O)C(=O)CCc1ccccc1,1.211
acetamido,CC(=O)NC(=O)CCc1ccccc1,1.212
2-furyl,O=C(CCc1ccccc1)c1ccco1,1.218

Length of the S-S bond:

substituent,molecule,length of the S-S bond (Å)
2-thienyl,O=[N+]([O-])c1ccc(CSSCc2cccs2)cc1,2.024
methylsulfonyl,CS(=O)(=O)CSSCc1ccc([N+](=O)[O-])cc1,2.026
propynyl,CC#CCSSCc1ccc([N+](=O)[O-])cc1,2.026
carboxy,O=C(O)CSSCc1ccc([N+](=O)[O-])cc1,2.028
tert-butyl,CC(C)(C)CSSCc1ccc([N+](=O)[O-])cc1,2.029
H,CSSCc1ccc([N+](=O)[O-])cc1,2.029
fluoro,O=[N+]([O-])c1ccc(CSSCF)cc1,2.032